Reaction energies, computed (gas phase, 298.15 K, ±4 kJ/mol)

| reaction | type | reaction enthalpy (kJ/mol) | ΔG (kJ/mol) |
| --- | --- | --- | --- |
| CSc1cccc(C(=O)OCC(C)(C)C)c1 + ClCl ⇌ CSc1cc(Cl)cc(C(=O)OCC(C)(C)C)c1 + Cl | chlorination of the aromatic ring | -120 | -117 |
| CSc1cccc(C(=O)OCC(C)(C)C)c1 + O[N+](=O)[O-] ⇌ CSc1cccc(C(=O)OCC(C)(C)C)c1[N+](=O)[O-] + O | nitration of the aromatic ring with nitric acid | -94 | -86 |
| CSc1cccc(C(=O)OCC(C)(C)C)c1 + ClCl ⇌ CC(C)(C)COC(=O)c1cccc(SCCl)c1 + Cl | chlorination of a saturated carbon | -109 | -105 |
| CSc1cccc(C(=O)OCC(C)(C)C)c1 + OO ⇌ CS(=O)c1cccc(C(=O)OCC(C)(C)C)c1 + O | oxidation of the sulfur atom with hydrogen peroxide | -210 | -203 |
| CSc1cccc(C(=O)OCC(C)(C)C)c1 + ClCl ⇌ CSc1ccc(Cl)c(C(=O)OCC(C)(C)C)c1 + Cl | chlorination of the aromatic ring | -102 | -98 |
| CSc1cccc(C(=O)OCC(C)(C)C)c1 + O[N+](=O)[O-] ⇌ CSc1cc(C(=O)OCC(C)(C)C)ccc1[N+](=O)[O-] + O | nitration of the aromatic ring with nitric acid | -100 | -94 |
| CSc1cccc(C(=O)OCC(C)(C)C)c1 + O ⇌ CC(C)(C)CO + CSc1cccc(C(=O)O)c1 | hydrolysis of the C(=O)-O bond | 22 | 14 |
| CSc1cccc(C(=O)OCC(C)(C)C)c1 + ClCl ⇌ CSc1cccc(C(=O)OC(Cl)C(C)(C)C)c1 + Cl | chlorination of a saturated carbon | -127 | -123 |